Calculated bond lengths and angles (gas phase, atoms numbered as in the SMILES, hydrogens last)

O=C[C@@H]1C=CCC[C@H]1[C@@H]1CO1

| bond | length (Å) |
| --- | --- |
| O1=C2 | 1.206 |
| C2-C3 | 1.514 |
| C3-C4 | 1.508 |
| C4=C5 | 1.335 |
| C5-C6 | 1.499 |
| C6-C7 | 1.526 |
| C7-C8 | 1.529 |
| C8-C9 | 1.504 |
| C9-C10 | 1.460 |
| C10-O11 | 1.432 |
| C8-C3 | 1.527 |
| O11-C9 | 1.431 |

| angle | value (degrees) |
| --- | --- |
| O1-C2-C3 | 124.8 |
| C2-C3-C4 | 108.6 |
| C2-C3-C8 | 112.8 |
| C4-C3-C8 | 112.8 |
| C3-C4-C5 | 123.1 |
| C4-C5-C6 | 123.6 |
| C5-C6-C7 | 112.1 |
| C6-C7-C8 | 112.0 |
| C7-C8-C9 | 111.6 |
| C7-C8-C3 | 110.4 |
| C9-C8-C3 | 109.8 |
| C8-C9-C10 | 121.1 |
| C8-C9-O11 | 115.5 |
| C10-C9-O11 | 59.4 |

O=C[C@@H]1C=CCC[C@H]1[C@H]1CO1

| bond | length (Å) |
| --- | --- |
| O1=C2 | 1.205 |
| C2-C3 | 1.514 |
| C3-C4 | 1.510 |
| C4=C5 | 1.334 |
| C5-C6 | 1.500 |
| C6-C7 | 1.522 |
| C7-C8 | 1.527 |
| C8-C9 | 1.503 |
| C9-C10 | 1.460 |
| C10-O11 | 1.434 |
| C8-C3 | 1.527 |
| O11-C9 | 1.428 |

| angle | value (degrees) |
| --- | --- |
| O1-C2-C3 | 125.3 |
| C2-C3-C4 | 107.1 |
| C2-C3-C8 | 113.2 |
| C4-C3-C8 | 112.9 |
| C3-C4-C5 | 123.4 |
| C4-C5-C6 | 123.1 |
| C5-C6-C7 | 111.1 |
| C6-C7-C8 | 111.2 |
| C7-C8-C9 | 110.1 |
| C7-C8-C3 | 110.4 |
| C9-C8-C3 | 111.0 |
| C8-C9-C10 | 122.5 |
| C8-C9-O11 | 115.7 |
| C10-C9-O11 | 59.5 |

O=C[C@@H]1C=CCC[C@@H]1CO

| bond | length (Å) |
| --- | --- |
| O1=C2 | 1.211 |
| C2-C3 | 1.514 |
| C3-C4 | 1.503 |
| C4=C5 | 1.335 |
| C5-C6 | 1.500 |
| C6-C7 | 1.524 |
| C7-C8 | 1.525 |
| C8-C9 | 1.524 |
| C9-O10 | 1.413 |
| C8-C3 | 1.544 |

| angle | value (degrees) |
| --- | --- |
| O1-C2-C3 | 123.2 |
| C2-C3-C4 | 111.1 |
| C2-C3-C8 | 110.6 |
| C4-C3-C8 | 111.1 |
| C3-C4-C5 | 123.5 |
| C4-C5-C6 | 123.7 |
| C5-C6-C7 | 111.9 |
| C6-C7-C8 | 111.1 |
| C7-C8-C9 | 111.1 |
| C7-C8-C3 | 110.4 |
| C9-C8-C3 | 112.7 |
| C8-C9-O10 | 113.3 |

O=C[C@@H]1C=CCC[C@H]1CO

| bond | length (Å) |
| --- | --- |
| O1=C2 | 1.208 |
| C2-C3 | 1.515 |
| C3-C4 | 1.510 |
| C4=C5 | 1.333 |
| C5-C6 | 1.499 |
| C6-C7 | 1.521 |
| C7-C8 | 1.526 |
| C8-C9 | 1.524 |
| C9-O10 | 1.414 |
| C8-C3 | 1.527 |

| angle | value (degrees) |
| --- | --- |
| O1-C2-C3 | 125.6 |
| C2-C3-C4 | 106.0 |
| C2-C3-C8 | 113.0 |
| C4-C3-C8 | 113.5 |
| C3-C4-C5 | 123.8 |
| C4-C5-C6 | 122.8 |
| C5-C6-C7 | 110.7 |
| C6-C7-C8 | 111.8 |
| C7-C8-C9 | 109.2 |
| C7-C8-C3 | 111.0 |
| C9-C8-C3 | 111.7 |
| C8-C9-O10 | 114.4 |

O=C[C@@H]1C=CCC[C@@H]1O

| bond | length (Å) |
| --- | --- |
| O1=C2 | 1.209 |
| C2-C3 | 1.507 |
| C3-C4 | 1.507 |
| C4=C5 | 1.333 |
| C5-C6 | 1.499 |
| C6-C7 | 1.525 |
| C7-C8 | 1.517 |
| C8-O9 | 1.416 |
| C8-C3 | 1.531 |

| angle | value (degrees) |
| --- | --- |
| O1-C2-C3 | 124.8 |
| C2-C3-C4 | 110.1 |
| C2-C3-C8 | 112.9 |
| C4-C3-C8 | 112.9 |
| C3-C4-C5 | 122.7 |
| C4-C5-C6 | 123.2 |
| C5-C6-C7 | 111.8 |
| C6-C7-C8 | 110.8 |
| C7-C8-O9 | 106.9 |
| C7-C8-C3 | 109.5 |
| O9-C8-C3 | 111.9 |

O=C[C@@H]1C=CCC[C@H]1O

| bond | length (Å) |
| --- | --- |
| O1=C2 | 1.209 |
| C2-C3 | 1.508 |
| C3-C4 | 1.506 |
| C4=C5 | 1.334 |
| C5-C6 | 1.501 |
| C6-C7 | 1.525 |
| C7-C8 | 1.513 |
| C8-O9 | 1.414 |
| C8-C3 | 1.524 |

| angle | value (degrees) |
| --- | --- |
| O1-C2-C3 | 124.1 |
| C2-C3-C4 | 110.7 |
| C2-C3-C8 | 111.7 |
| C4-C3-C8 | 112.0 |
| C3-C4-C5 | 122.7 |
| C4-C5-C6 | 123.4 |
| C5-C6-C7 | 112.0 |
| C6-C7-C8 | 110.6 |
| C7-C8-O9 | 108.5 |
| C7-C8-C3 | 109.8 |
| O9-C8-C3 | 111.4 |